Computed electron affinities of radicals (isolated molecules, 298.15 K, ±0.7 kcal/mol)

| radical | anion | electron affinity (kcal/mol) |
| --- | --- | --- |
| CC(CBr)c1ccnc(OC(=O)[C]2CCCN2)c1 | CC(CBr)c1ccnc(OC(=O)[C-]2CCCN2)c1 | 30.8 |